# Computed bond strengths (isolated molecules, 298.15 K, some bonds left out, ±0.03 eV)

## C=CC(NC=Cc1ccc([N+](=O)[O-])cc1)C1CC1

bond: radicals formed | bond dissociation enthalpy (eV)
C-C: [CH]=CNC(C=C)C1CC1 + O=[N+]([O-])c1cc[c]cc1 | 5.250
C-H: C=CC(NC=Cc1c[c]c([N+](=O)[O-])cc1)C1CC1 + [H] | 4.994
C-H: [CH]=CC(NC=Cc1ccc([N+](=O)[O-])cc1)C1CC1 + [H] | 4.849
C-H: C=CC(NC=Cc1[c]cc([N+](=O)[O-])cc1)C1CC1 + [H] | 4.826
C-H: C=CC(NC=Cc1ccc([N+](=O)[O-])cc1)C1[CH]C1 + [H] | 4.730
C-H: C=[C]C(NC=Cc1ccc([N+](=O)[O-])cc1)C1CC1 + [H] | 4.695
C-H: C=CC(NC=Cc1ccc([N+](=O)[O-])cc1)[C]1CC1 + [H] | 4.633
C-H: C=CC(N[C]=Cc1ccc([N+](=O)[O-])cc1)C1CC1 + [H] | 4.591
C-H: C=CC(NC=[C]c1ccc([N+](=O)[O-])cc1)C1CC1 + [H] | 4.551
C-N: C=CC([NH])C1CC1 + [CH]=Cc1ccc([N+](=O)[O-])cc1 | 4.439
C-C: [CH]=C + O=[N+]([O-])c1ccc(C=CN[CH]C2CC2)cc1 | 3.932
N-H: C=CC([N]C=Cc1ccc([N+](=O)[O-])cc1)C1CC1 + [H] | 3.550
C-H: C=C[C](NC=Cc1ccc([N+](=O)[O-])cc1)C1CC1 + [H] | 3.421
C-C: C=C[CH]NC=Cc1ccc([N+](=O)[O-])cc1 + [CH]1CC1 | 3.376
C-N: C=C[CH]C1CC1 + [NH]C=Cc1ccc([N+](=O)[O-])cc1 | 2.288

## CC(C)(C)c1cccc(S(=O)(=O)NCC(=O)O)c1

C-H: CC(C)(C)c1cc[c]c(S(=O)(=O)NCC(=O)O)c1 + [H] | 4.976
C-H: CC(C)(C)c1c[c]cc(S(=O)(=O)NCC(=O)O)c1 + [H] | 4.892
C-H: CC(C)(C)c1[c]c(S(=O)(=O)NCC(=O)O)ccc1 + [H] | 4.882
C-H: CC(C)(C)c1[c]ccc(S(=O)(=O)NCC(=O)O)c1 + [H] | 4.842
O-H: CC(C)(C)c1cccc(S(=O)(=O)NCC([O])=O)c1 + [H] | 4.809
C-O: CC(C)(C)c1cccc(S(=O)(=O)NC[C]=O)c1 + [OH] | 4.774
N-H: CC(C)(C)c1cccc(S(=O)(=O)[N]CC(=O)O)c1 + [H] | 4.601
C-H: [CH2]C(C)(C)c1cccc(S(=O)(=O)NCC(=O)O)c1 + [H] | 4.435
C-C: C[C](C)C + O=C(O)CNS(=O)(=O)c1c[c]ccc1 | 4.334
C-C: [CH2]NS(=O)(=O)c1cccc(C(C)(C)C)c1 + O=[C]O | 3.814
C-S: CC(C)(C)c1c[c]ccc1 + O=C(O)CN[S](=O)=O | 3.758
C-H: CC(C)(C)c1cccc(S(=O)(=O)N[CH]C(=O)O)c1 + [H] | 3.717
C-N: CC(C)(C)c1cccc(S([NH])(=O)=O)c1 + [CH2]C(=O)O | 3.709
C-C: [CH3] + C[C](C)c1cccc(S(=O)(=O)NCC(=O)O)c1 | 3.301
N-S: CC(C)(C)c1cccc([S](=O)=O)c1 + [NH]CC(=O)O | 3.224

## CNc1cccc(C(=O)O)c1

C-H: CNc1cc[c]c(C(=O)O)c1 + [H] | 4.980
C-H: CNc1[c]c(C(=O)O)ccc1 + [H] | 4.946
C-H: CNc1[c]ccc(C(=O)O)c1 + [H] | 4.897
C-H: CNc1c[c]cc(C(=O)O)c1 + [H] | 4.889
C-O: CNc1cccc([C]=O)c1 + [OH] | 4.740
O-H: CNc1cccc(C([O])=O)c1 + [H] | 4.730
C-C: CNc1c[c]ccc1 + O=[C]O | 4.643
C-N: C[NH] + O=C(O)c1c[c]ccc1 | 4.397
C-H: [CH2]Nc1cccc(C(=O)O)c1 + [H] | 3.975
N-H: C[N]c1cccc(C(=O)O)c1 + [H] | 3.882
C-N: [CH3] + [NH]c1cccc(C(=O)O)c1 | 3.184